Conformers, computed (isolated molecules, atoms numbered as in the SMILES, hydrogens last, from a machine-learned potential, ±0.4 kJ/mol)

**CO[C@@]1(OC(F)(F)F)CCNC1**

conformer  shape                                                   relative energy (kJ/mol)
1          C1-O2-C3-O4 68°; O2-C3-O4-C5 49°; C3-O4-C5-F6 160°      0.00
2          C1-O2-C3-O4 57°; O2-C3-O4-C5 77°; C3-O4-C5-F6 -159°     1.99
3          C1-O2-C3-O4 -68°; O2-C3-O4-C5 -48°; C3-O4-C5-F6 -161°   3.27
4          C1-O2-C3-O4 -70°; O2-C3-O4-C5 147°; C3-O4-C5-F6 177°    9.38
5          C1-O2-C3-O4 -52°; O2-C3-O4-C5 -148°; C3-O4-C5-F6 -161°  10.88

**CO[C@@]1(OC(F)(F)F)CN[C@@H]1Cl**

conformer  shape                                                  relative energy (kJ/mol)
1          C1-O2-C3-O4 -71°; O2-C3-O4-C5 -49°; C3-O4-C5-F6 -156°  0.00
2          C1-O2-C3-O4 67°; O2-C3-O4-C5 53°; C3-O4-C5-F6 38°      3.28
3          C1-O2-C3-O4 68°; O2-C3-O4-C5 52°; C3-O4-C5-F6 39°      8.51
4          C1-O2-C3-O4 -179°; O2-C3-O4-C5 -52°; C3-O4-C5-F6 89°   12.14

19
CO[C@@]1(OC(F)(F)F)CN[C@@H]1Cl conformer 1, 0.00 kJ/mol
C 1.0136 0.0371 1.9631
O -0.0087 -0.5221 1.1410
C 0.0188 -0.1215 -0.1726
O -0.3791 1.2273 -0.3388
C -1.5212 1.6233 0.2673
F -1.9893 2.6707 -0.3895
F -2.4553 0.6786 0.2881
F -1.3087 2.0019 1.5299
C 1.2928 -0.4268 -0.9773
N 0.6640 -1.7147 -1.3414
C -0.6600 -1.2191 -1.0336
Cl -1.5343 -0.5589 -2.4529
H 0.7090 -0.1483 2.9871
H 1.1057 1.1097 1.8024
H 1.9678 -0.4535 1.7750
H 2.2232 -0.5165 -0.4244
H 1.3985 0.2766 -1.8032
H 0.8002 -2.0419 -2.2866
H -1.3372 -1.9019 -0.5336

19
CO[C@@]1(OC(F)(F)F)CN[C@@H]1Cl conformer 2, 3.28 kJ/mol
C 1.5152 0.1841 1.5663
O 0.1143 0.1819 1.2840
C -0.1839 0.1530 -0.0512
O 0.1851 -1.0706 -0.6769
C -0.2633 -2.2190 -0.1326
F -1.5120 -2.1326 0.3280
F -0.2261 -3.1543 -1.0660
F 0.4990 -2.6306 0.8824
C -1.6012 0.6369 -0.3988
N -1.0122 1.4471 -1.4917
C 0.3151 1.3309 -0.9250
Cl 1.6270 1.0635 -2.0818
H 1.6023 0.1170 2.6447
H 1.9742 1.1098 1.2177
H 2.0118 -0.6648 1.1023
H -2.3078 -0.1115 -0.7393
H -2.0107 1.2092 0.4331
H -1.3572 2.3894 -1.6022
H 0.6305 2.1607 -0.2930

19
CO[C@@]1(OC(F)(F)F)CN[C@@H]1Cl conformer 3, 8.51 kJ/mol
C -2.0321 -0.6560 -0.6277
O -1.1418 0.4610 -0.5872
C -0.0198 0.2484 0.1632
O 0.8665 -0.7133 -0.4174
C 1.2385 -0.5357 -1.7005
F 1.4591 0.7414 -2.0144
F 2.3592 -1.2119 -1.8958
F 0.3315 -0.9995 -2.5603
C 0.7095 1.5110 0.6503
N 0.7765 0.9613 2.0384
C -0.1802 -0.0957 1.6638
Cl 0.1976 -1.7174 2.2259
H -2.8377 -0.3730 -1.2956
H -2.4343 -0.8603 0.3648
H -1.5320 -1.5437 -1.0082
H 0.0676 2.3864 0.6012
H 1.6697 1.7142 0.1907
H 1.6832 0.5371 2.1950
H -1.1810 0.1458 2.0138

19
CO[C@@]1(OC(F)(F)F)CN[C@@H]1Cl conformer 4, 12.14 kJ/mol
C 2.0024 0.8770 -0.1086
O 1.1888 -0.2333 -0.4630
C -0.0579 -0.3210 0.1294
O -0.6563 -1.4930 -0.3391
C -0.7129 -1.6897 -1.6793
F 0.3673 -2.3060 -2.1425
F -0.8571 -0.5551 -2.3606
F -1.7561 -2.4651 -1.9258
C -0.1245 -0.2242 1.6620
N -0.5029 1.1950 1.4914
C -0.9165 0.9897 0.1227
Cl -2.6709 0.6737 -0.0714
H 2.1845 0.9137 0.9643
H 2.9389 0.7255 -0.6338
H 1.5575 1.8193 -0.4254
H 0.8077 -0.3893 2.1971
H -0.9148 -0.8636 2.0543
H -1.2016 1.5718 2.1147
H -0.6757 1.7748 -0.5864

**CO[C@@]1(OC(F)(F)F)CN[C@H]1Cl**

conformer  shape                                                  relative energy (kJ/mol)
1          C1-O2-C3-O4 54°; O2-C3-O4-C5 83°; C3-O4-C5-F6 88°      0.00
2          C1-O2-C3-O4 -71°; O2-C3-O4-C5 -50°; C3-O4-C5-F6 -160°  3.27
3          C1-O2-C3-O4 63°; O2-C3-O4-C5 -115°; C3-O4-C5-F6 -74°   8.87
4          C1-O2-C3-O4 52°; O2-C3-O4-C5 -150°; C3-O4-C5-F6 67°    14.90

19
CO[C@@]1(OC(F)(F)F)CN[C@H]1Cl conformer 1, 0.00 kJ/mol
C -2.1869 0.3829 0.6529
O -1.0020 -0.3676 0.9202
C -0.0147 -0.2061 0.0025
O 0.3145 1.1767 -0.1936
C 1.1598 1.7746 0.6667
F 2.4330 1.6302 0.2946
F 1.0592 1.3100 1.9105
F 0.8893 3.0706 0.6779
C 1.1776 -1.1582 0.1723
N 1.2028 -1.2870 -1.2991
C -0.1446 -0.7960 -1.4348
Cl -1.4034 -2.0779 -1.5222
H -2.5244 0.2221 -0.3707
H -2.0181 1.4441 0.8237
H -2.9360 0.0107 1.3424
H 0.8458 -2.0493 0.7050
H 2.0889 -0.7626 0.6079
H 1.3942 -2.1958 -1.6939
H -0.3350 -0.1217 -2.2624

19
CO[C@@]1(OC(F)(F)F)CN[C@H]1Cl conformer 2, 3.27 kJ/mol
C 2.1065 0.6035 -0.2159
O 0.9730 0.5093 0.6435
C -0.0735 -0.1670 0.1023
O -0.7244 0.5683 -0.9478
C -1.0769 1.8458 -0.7009
F -2.0061 2.1881 -1.5789
F -1.5675 2.0273 0.5249
F -0.0563 2.6928 -0.8451
C 0.1009 -1.6092 -0.4074
N -1.1661 -1.9381 0.2752
C -1.1100 -0.7527 1.1003
Cl -0.4128 -1.0085 2.7308
H 2.8589 1.1505 0.3404
H 1.8626 1.1410 -1.1301
H 2.4851 -0.3899 -0.4603
H 0.9853 -2.0678 0.0376
H 0.0829 -1.7486 -1.4845
H -1.2167 -2.8176 0.7672
H -2.0448 -0.2271 1.2487

19
CO[C@@]1(OC(F)(F)F)CN[C@H]1Cl conformer 3, 8.87 kJ/mol
C -0.6814 1.4006 1.6633
O -0.9169 0.0382 1.3135
C -0.2104 -0.4303 0.2544
O 1.1987 -0.4016 0.5564
C 2.0596 0.3846 -0.1033
F 2.3219 -0.0476 -1.3369
F 1.6335 1.6502 -0.2224
F 3.1945 0.3964 0.5746
C -0.6246 -1.8395 -0.1754
N -0.5218 -1.3841 -1.5759
C -0.5780 0.0039 -1.2120
Cl -2.2275 0.7316 -1.2650
H -0.8097 2.0515 0.7995
H -1.4238 1.6437 2.4149
H 0.3174 1.5229 2.0770
H 0.0649 -2.6346 0.0918
H -1.6367 -2.0559 0.1649
H -1.2077 -1.7102 -2.2398
H 0.0482 0.6800 -1.7795

19
CO[C@@]1(OC(F)(F)F)CN[C@H]1Cl conformer 4, 14.90 kJ/mol
C 1.7975 1.5233 -0.4529
O 1.6441 0.1355 -0.1352
C 0.3612 -0.3090 -0.0564
O -0.2915 0.0787 -1.2780
C -1.5998 0.3427 -1.3196
F -1.9286 1.4469 -0.6405
F -2.3509 -0.6527 -0.8224
F -1.9425 0.5226 -2.5812
C 0.3201 -1.8029 0.2739
N -0.0588 -1.4559 1.6613
C -0.3823 -0.0891 1.3105
Cl 0.2922 1.1274 2.4189
H 1.7340 1.6640 -1.5291
H 1.0463 2.1317 0.0450
H 2.7823 1.8024 -0.0948
H -0.4484 -2.3204 -0.2976
H 1.2791 -2.3067 0.1886
H -0.8155 -1.9814 2.0726
H -1.4383 0.1430 1.2369

**COC1(OC)[C@@H](N(C)C)[C@@H](S(=O)(=O)Nc2nnsn2)C[C@H]1P(C)C**

conformer  shape                                                                                                                              relative energy (kJ/mol)
1          C1-O2-C3-O4 -54°; O2-C3-O4-C5 -57°; C3-C6-N7-C8 64°; C6-C10-S11-O12 79°; C10-S11-N14-C15 80°                                       0.00
2          C1-O2-C3-O4 -58°; O2-C3-O4-C5 -54°; C3-C6-N7-C8 -122°; C6-C10-S11-O12 -174°; C10-S11-N14-C15 73°; hydrogen bond N14-H···N7 2.13 Å  10.46
3          C1-O2-C3-O4 -55°; O2-C3-O4-C5 -56°; C3-C6-N7-C8 -154°; C6-C10-S11-O12 -38°; C10-S11-N14-C15 96°                                    11.13
4          C1-O2-C3-O4 175°; O2-C3-O4-C5 -52°; C3-C6-N7-C8 65°; C6-C10-S11-O12 -58°; C10-S11-N14-C15 77°                                      20.74
5          C1-O2-C3-O4 54°; O2-C3-O4-C5 49°; C3-C6-N7-C8 -79°; C6-C10-S11-O12 87°; C10-S11-N14-C15 -175°; hydrogen bond N14-H···N7 1.87 Å     26.78

**COC1(OC)[C@@H](N(C)C)[C@H](S(=O)(=O)Nc2nnsn2)C[C@H]1P(C)C**

conformer  shape                                                                                                                           relative energy (kJ/mol)
1          C1-O2-C3-O4 45°; O2-C3-O4-C5 62°; C3-C6-N7-C8 88°; C6-C10-S11-O12 60°; C10-S11-N14-C15 -80°                                     0.00
2          C1-O2-C3-O4 -49°; O2-C3-O4-C5 -60°; C3-C6-N7-C8 -158°; C6-C10-S11-O12 -171°; C10-S11-N14-C15 97°                                6.04
3          C1-O2-C3-O4 59°; O2-C3-O4-C5 50°; C3-C6-N7-C8 146°; C6-C10-S11-O12 -39°; C10-S11-N14-C15 80°                                    11.71
4          C1-O2-C3-O4 51°; O2-C3-O4-C5 52°; C3-C6-N7-C8 51°; C6-C10-S11-O12 175°; C10-S11-N14-C15 -162°; hydrogen bond N14-H···N7 1.85 Å  12.55
5          C1-O2-C3-O4 -34°; O2-C3-O4-C5 173°; C3-C6-N7-C8 86°; C6-C10-S11-O12 178°; C10-S11-N14-C15 77°                                   13.09

**COC1(OC)C[C@@H](S)CC[C@@]1(NO)[N+](=O)[O-]**

conformer  shape                                                                                                                                                                                                                                   relative energy (kJ/mol)
1          C1-O2-C3-O4 39°; O2-C3-O4-C5 64°; C6-C7-S8-H26 47°; C10-C11-N12-O13 61°; C11-N12-O13-H32 -122°; O2 on C3 axial; O4 on C3 equatorial; S8 on C7 axial; N12 on C11 axial; N14 on C11 equatorial                                            0.00
2          C1-O2-C3-O4 -41°; O2-C3-O4-C5 -65°; C6-C7-S8-H26 -65°; C10-C11-N12-O13 56°; C11-N12-O13-H32 69°; O2 on C3 axial; O4 on C3 equatorial; S8 on C7 equatorial; N12 on C11 equatorial; N14 on C11 axial; hydrogen bond O13-H···O16 2.04 Å    2.25
3          C1-O2-C3-O4 -32°; O2-C3-O4-C5 -69°; C6-C7-S8-H26 63°; C10-C11-N12-O13 -173°; C11-N12-O13-H32 -91°; O2 on C3 axial; O4 on C3 equatorial; S8 on C7 equatorial; N12 on C11 equatorial; N14 on C11 axial; hydrogen bond O13-H···O16 2.18 Å  20.12
4          C1-O2-C3-O4 -81°; O2-C3-O4-C5 -17°; C6-C7-S8-H26 -178°; C10-C11-N12-O13 47°; C11-N12-O13-H32 101°; O2 on C3 equatorial; O4 on C3 axial; S8 on C7 equatorial; N12 on C11 equatorial; N14 on C11 axial                                    22.65
5          C1-O2-C3-O4 -52°; O2-C3-O4-C5 107°; C6-C7-S8-H26 179°; C10-C11-N12-O13 58°; C11-N12-O13-H32 -124°                                                                                                                                       28.72